Heats of reaction, computed (isolated molecules, 298.15 K, ±1.8 to 5 kJ/mol)

| reaction | type | ΔH (kJ/mol) | ΔG (kJ/mol) | log10 K |
| --- | --- | --- | --- | --- |
| O=C1C(c2cccs2)CCC1C(F)(F)F + methanol, CO -> COC1(O)C(c2cccs2)CCC1C(F)(F)F | addition of methanol to the carbonyl group | -44 | 15 | -2.7 |
| O=C1C(c2cccs2)CCC1C(F)(F)F + chlorine, ClCl -> O=C1C(C(F)(F)F)CCC1(Cl)c1cccs1 + hydrogen chloride, Cl | chlorination of a saturated carbon | -117 | -113 | 19.7 |
| O=C1C(c2cccs2)CCC1C(F)(F)F + chlorine, ClCl -> O=C1C(c2cccs2)CCC1(Cl)C(F)(F)F + hydrogen chloride, Cl | chlorination of a saturated carbon | -105 | -100 | 17.6 |
| O=C1C(c2cccs2)CCC1C(F)(F)F + hydroxylamine, NO -> ON=C1C(c2cccs2)CCC1C(F)(F)F + water, O | oxime formation | -45 | -36 | 6.4 |
| O=C1C(c2cccs2)CCC1C(F)(F)F + hydrogen cyanide, C#N -> N#CC1(O)C(c2cccs2)CCC1C(F)(F)F | addition of hydrogen cyanide to the carbonyl group | -49 | 0 | -0.1 |
| O=C1C(c2cccs2)CCC1C(F)(F)F + nitric acid, O[N+](=O)[O-] -> O=C1C(c2cc([N+](=O)[O-])cs2)CCC1C(F)(F)F + water, O | nitration of the aromatic ring with nitric acid | -118 | -110 | 19.3 |
| O=C1C(c2cccs2)CCC1C(F)(F)F + chlorine, ClCl -> O=C1C(c2sccc2Cl)CCC1C(F)(F)F + hydrogen chloride, Cl | chlorination of the aromatic ring | -121 | -117 | 20.5 |
| O=C1C(c2cccs2)CCC1C(F)(F)F + methylamine, CN -> CN=C1C(c2cccs2)CCC1C(F)(F)F + water, O | imine formation with methylamine | -14 | -7 | 1.1 |
| CC(C)(CC(F)F)N1c2nc(F)c(S)cc2CC1C(F)(F)F + chlorine, ClCl -> CC(C)(C(Cl)C(F)F)N1c2nc(F)c(S)cc2CC1C(F)(F)F + hydrogen chloride, Cl | chlorination of a saturated carbon | -109 | -105 | 18.4 |
| CC(C)(CC(F)F)N1c2nc(F)c(S)cc2CC1C(F)(F)F + nitric acid, O[N+](=O)[O-] -> CC(C)(CC(F)F)N1c2nc(F)c(S)c([N+](=O)[O-])c2CC1C(F)(F)F + water, O | nitration of the aromatic ring with nitric acid | -101 | -91 | 16.0 |
| CC(C)(CC(F)F)N1c2nc(F)c(S)cc2CC1C(F)(F)F + chlorine, ClCl -> CC(C)(CC(F)F)N1c2nc(F)c(S)c(Cl)c2CC1C(F)(F)F + hydrogen chloride, Cl | chlorination of the aromatic ring | -123 | -117 | 20.5 |
| CC(C)(CC(F)F)N1c2nc(F)c(S)cc2CC1C(F)(F)F + methane, C -> CCC(C)(C)N1c2nc(F)c(S)cc2CC1C(F)(F)F + FCF | exchange of groups with methane | 39 | 29 | -5.1 |
| CC(C)(CC(F)F)N1c2nc(F)c(S)cc2CC1C(F)(F)F + chlorine, ClCl -> CC(C)(CC(F)(F)Cl)N1c2nc(F)c(S)cc2CC1C(F)(F)F + hydrogen chloride, Cl | chlorination of a saturated carbon | -124 | -118 | 20.8 |
| CC(C)(CC(F)F)N1c2nc(F)c(S)cc2CC1C(F)(F)F + methane, C -> CC1Cc2cc(S)c(F)nc2N1C(C)(C)CC(F)F + fluoroform, FC(F)F | exchange of groups with methane | 21 | 13 | -2.2 |
| C#CCOOC + hydrogen, [H][H] -> C=CCOOC | hydrogenation of the C#C bond to C=C | -177 | -140 | 24.6 |
| C#CCOOC + methane, C -> propyne, C#CC + COOC | exchange of groups with methane | 6 | 1 | -0.3 |
| C#CCOOC + chlorine, ClCl -> C#CC(Cl)OOC + hydrogen chloride, Cl | chlorination of a saturated carbon | -119 | -117 | 20.5 |
| C#CCOOC + hydrogen, [H][H] -> hydroxymethylacetylene, C#CCO + methanol, CO | reduction of the peroxide with hydrogen | -283 | -298 | 52.2 |
| C#CCOOC + chlorine, ClCl -> C#CCOOCCl + hydrogen chloride, Cl | chlorination of a saturated carbon | -127 | -125 | 21.9 |
| C#CCOOC + methane, C -> acetylene, C#C + CCOOC | exchange of groups with methane | 15 | 13 | -2.3 |